# Electron affinities of radicals, calculated (isolated molecules, 298.15 K, ±0.5 kcal/mol)

radical: anion; electron affinity (kcal/mol)
[CH2]C(=O)CC(C)(C)OC(C)=O: [CH2-]C(=O)CC(C)(C)OC(C)=O; 48.4
CC(=O)[CH]C(C)(C)OC(C)=O: CC(=O)[CH-]C(C)(C)OC(C)=O; 47.5
[CH2]C(=O)OC(C)(C)CC(C)=O: [CH2-]C(=O)OC(C)(C)CC(C)=O; 49.1
[CH2]C(=O)CC(C)(C)S(C)(=O)=O: [CH2-]C(=O)CC(C)(C)S(C)(=O)=O; 55.0
CC(=O)[CH]C(C)(C)S(C)(=O)=O: CC(=O)[CH-]C(C)(C)S(C)(=O)=O; 60.1
[CH2]S(=O)(=O)C(C)(C)CC(C)=O: [CH2-]S(=O)(=O)C(C)(C)CC(C)=O; 57.7
[CH2]C(=O)NC(C)(C)C: [CH2-]C(=O)NC(C)(C)C; 35.4
CC(=O)[N]C(C)(C)C: CC(=O)[N-]C(C)(C)C; 61.8
[CH2]C(=O)NC(C)(C)CBr: [CH2-]C(=O)NC(C)(C)CBr; 42.3
[CH2]C(=O)NC(C)(C)CC(=O)O: [CH2-]C(=O)NC(C)(C)CC(=O)O; 48.9
CC(=O)[N]C(C)(C)CC(=O)O: CC(=O)[N-]C(C)(C)CC(=O)O; 80.8
CC(=O)NC(C)(C)[CH]C(=O)O: CC(=O)NC(C)(C)[CH-]C(=O)O; 54.9
CC(=O)NC(C)(C)CC([O])=O: CC(=O)NC(C)(C)CC(=O)[O-]; 92.0
[CH2]C(=O)NC(C)(C)CC(F)(F)F: [CH2-]C(=O)NC(C)(C)CC(F)(F)F; 43.7
CC(=O)[N]C(C)(C)CC(F)(F)F: CC(=O)[N-]C(C)(C)CC(F)(F)F; 69.9
[CH2]C(=O)NC(C)(C)CCc1ccccc1: [CH2-]C(=O)NC(C)(C)CCc1ccccc1; 41.0
CC(=O)[N]C(C)(C)CCc1ccccc1: CC(=O)[N-]C(C)(C)CCc1ccccc1; 66.6
[CH2]C(=O)NC(C)(C)CF: [CH2-]C(=O)NC(C)(C)CF; 40.8
[CH2]C(=O)NC(C)(C)COC(C)=O: [CH2-]C(=O)NC(C)(C)COC(C)=O; 40.4
CC(=O)[N]C(C)(C)COC(C)=O: CC(=O)[N-]C(C)(C)COC(C)=O; 67.2
[CH2]C(=O)OCC(C)(C)NC(C)=O: [CH2-]C(=O)OCC(C)(C)NC(C)=O; 56.0
[CH2]C(=O)NC(C)(C)CS: [CH2-]C(=O)NC(C)(C)CS; 43.5
CC(=O)[N]C(C)(C)CS: CC(=O)[N-]C(C)(C)CS; 69.1
CC(=O)NC(C)(C)C[S]: CC(=O)NC(C)(C)C[S-]; 60.4
[CH2]C(=O)NC(C)(C)C[N+](=O)[O-]: [CH2-]C(=O)NC(C)(C)C[N+](=O)[O-]; 45.8
[CH2]C(=O)NCC(C)(C)Br: [CH2-]C(=O)NCC(C)(C)Br; 41.0
CC(=O)[N]CC(C)(C)Br: CC(=O)[N-]CC(C)(C)Br; 69.6